Conformers (calculated, isolated molecules, atoms numbered as in the SMILES, hydrogens last, ±0.4 kJ/mol)

**O=C(/C=C/CCO)CCF**

{"conformer": "1", "shape": "O1-C2-C3-C4 -177°; C3-C4-C5-C6 107°; C4-C5-C6-O7 -66°; C5-C6-O7-H17 57°; O1-C2-C8-C9 -21°", "energy_above_the_lowest_kj_per_mol": 0.0}
{"conformer": "2", "shape": "O1-C2-C3-C4 -7°; C3-C4-C5-C6 97°; C4-C5-C6-O7 -67°; C5-C6-O7-H17 60°; O1-C2-C8-C9 82°", "energy_above_the_lowest_kj_per_mol": 0.2}
{"conformer": "3", "shape": "O1-C2-C3-C4 180°; C3-C4-C5-C6 -116°; C4-C5-C6-O7 -175°; C5-C6-O7-H17 -68°; O1-C2-C8-C9 -1°", "energy_above_the_lowest_kj_per_mol": 1.0}
{"conformer": "4", "shape": "O1-C2-C3-C4 -179°; C3-C4-C5-C6 -12°; C4-C5-C6-O7 -68°; C5-C6-O7-H17 60°; O1-C2-C8-C9 -2°", "energy_above_the_lowest_kj_per_mol": 1.1}
{"conformer": "5", "shape": "O1-C2-C3-C4 3°; C3-C4-C5-C6 121°; C4-C5-C6-O7 175°; C5-C6-O7-H17 179°; O1-C2-C8-C9 0°", "energy_above_the_lowest_kj_per_mol": 1.4}

**O=C(/C=C/CCO)CCl**

{"conformer": "1", "shape": "O1-C2-C3-C4 6°; C3-C4-C5-C6 109°; C4-C5-C6-O7 -66°; C5-C6-O7-H16 59°; O1-C2-C8-Cl9 -130°", "energy_above_the_lowest_kj_per_mol": 0.0}
{"conformer": "2", "shape": "O1-C2-C3-C4 174°; C3-C4-C5-C6 118°; C4-C5-C6-O7 60°; C5-C6-O7-H16 -179°; O1-C2-C8-Cl9 110°", "energy_above_the_lowest_kj_per_mol": 2.2}
{"conformer": "3", "shape": "O1-C2-C3-C4 174°; C3-C4-C5-C6 -111°; C4-C5-C6-O7 -59°; C5-C6-O7-H16 80°; O1-C2-C8-Cl9 113°", "energy_above_the_lowest_kj_per_mol": 2.7}
{"conformer": "4", "shape": "O1-C2-C3-C4 2°; C3-C4-C5-C6 125°; C4-C5-C6-O7 64°; C5-C6-O7-H16 -175°; O1-C2-C8-Cl9 -131°", "energy_above_the_lowest_kj_per_mol": 3.3}
{"conformer": "5", "shape": "O1-C2-C3-C4 -2°; C3-C4-C5-C6 118°; C4-C5-C6-O7 175°; C5-C6-O7-H16 177°; O1-C2-C8-Cl9 129°", "energy_above_the_lowest_kj_per_mol": 3.4}

**O=C(/C=C/CCO)CF**

{"conformer": "1", "shape": "O1-C2-C3-C4 3°; C3-C4-C5-C6 108°; C4-C5-C6-O7 -66°; C5-C6-O7-H16 58°; O1-C2-C8-F9 -179°", "energy_above_the_lowest_kj_per_mol": 0.0}
{"conformer": "2", "shape": "O1-C2-C3-C4 0°; C3-C4-C5-C6 124°; C4-C5-C6-O7 64°; C5-C6-O7-H16 -174°; O1-C2-C8-F9 178°", "energy_above_the_lowest_kj_per_mol": 2.9}
{"conformer": "3", "shape": "O1-C2-C3-C4 1°; C3-C4-C5-C6 120°; C4-C5-C6-O7 176°; C5-C6-O7-H16 178°; O1-C2-C8-F9 180°", "energy_above_the_lowest_kj_per_mol": 3.5}
{"conformer": "4", "shape": "O1-C2-C3-C4 -4°; C3-C4-C5-C6 121°; C4-C5-C6-O7 -64°; C5-C6-O7-H16 178°; O1-C2-C8-F9 -178°", "energy_above_the_lowest_kj_per_mol": 3.9}
{"conformer": "5", "shape": "O1-C2-C3-C4 0°; C3-C4-C5-C6 0°; C4-C5-C6-O7 180°; C5-C6-O7-H16 180°; O1-C2-C8-F9 179°", "energy_above_the_lowest_kj_per_mol": 3.9}

**O=C(/C=C\CCO)Cc1ccc(Cl)cc1**

{"conformer": "1", "shape": "O1-C2-C3-C4 26°; C3-C4-C5-C6 -96°; C4-C5-C6-O7 59°; C5-C6-O7-H22 31°; O1-C2-C8-C9 -111°; hydrogen bond O7-H···O1 1.96 Å", "energy_above_the_lowest_kj_per_mol": 0.0}
{"conformer": "2", "shape": "O1-C2-C3-C4 -25°; C3-C4-C5-C6 96°; C4-C5-C6-O7 -59°; C5-C6-O7-H22 -31°; O1-C2-C8-C9 119°; hydrogen bond O7-H···O1 1.96 Å", "energy_above_the_lowest_kj_per_mol": 0.2}
{"conformer": "3", "shape": "O1-C2-C3-C4 30°; C3-C4-C5-C6 109°; C4-C5-C6-O7 -66°; C5-C6-O7-H22 58°; O1-C2-C8-C9 -121°", "energy_above_the_lowest_kj_per_mol": 6.2}
{"conformer": "4", "shape": "O1-C2-C3-C4 -15°; C3-C4-C5-C6 86°; C4-C5-C6-O7 -179°; C5-C6-O7-H22 70°; O1-C2-C8-C9 -109°", "energy_above_the_lowest_kj_per_mol": 8.1}
{"conformer": "5", "shape": "O1-C2-C3-C4 -13°; C3-C4-C5-C6 85°; C4-C5-C6-O7 -180°; C5-C6-O7-H22 68°; O1-C2-C8-C9 -110°", "energy_above_the_lowest_kj_per_mol": 8.2}